Computed tautomeric equilibria (gas phase, 298.15 K, from a machine-learned potential, ±0.02 eV)

tautomer A,tautomer B,ΔH (A to B) (eV),ΔG (A to B) (eV),B at equilibrium (%)
CC(O)=C(N)C(=O)OCN,CC(=O)C(N)C(=O)OCN,-0.081,-0.079,96
C=C(O)C(N)=C(O)OCN,CC(=O)C(N)C(=O)OCN,-1.345,-1.378,>99
CC(=O)C(=N)C(O)OCN,CC(=O)C(N)C(=O)OCN,-0.860,-0.887,>99
CC(O)C(=N)C(=O)OCN(C)C,CC(=O)C(N)C(=O)OCN(C)C,-0.430,-0.456,>99
CC(=O)C(=N)C(O)OCN(C)C,CC(=O)C(N)C(=O)OCN(C)C,-0.807,-0.844,>99
C=C(O)C(=N)C(O)OCN(C)C,CC(=O)C(N)C(=O)OCN(C)C,-1.226,-1.318,>99